# Geometry (calculated, isolated molecules, Å, at the energy minimum)

18
C6H11F
H -1.731 -0.804 1.316
C 1.394 -0.507 -0.122
H -1.472 1.489 0.189
H -1.879 -0.606 -1.217
H 1.574 -1.577 -0.220
H -0.642 -1.859 -1.358
C -0.105 -0.247 -0.014
C -0.804 -0.784 -1.266
C 0.466 2.198 0.146
H -0.173 -0.618 2.125
H 1.539 2.100 0.085
C -0.424 1.219 0.115
H -0.419 -0.299 -2.163
C -0.659 -0.972 1.216
H 1.820 -0.014 -0.996
H 1.922 -0.158 0.766
H -0.491 -2.046 1.130
F 0.082 3.484 0.265

Structure: CC(C)(C)/C=C/F

23
C6H13O3P
P 0.940 -0.133 -2.144
H 0.757 1.628 1.855
H -1.342 1.382 -0.481
H 0.085 -2.301 -1.523
O 2.471 -0.347 -1.792
C 0.841 0.847 1.098
H 1.660 0.186 1.381
H -1.715 1.841 1.189
C -0.840 -0.405 2.431
H -0.873 -2.025 0.547
H 0.264 -0.258 -4.153
H 3.039 0.294 -2.232
H -0.945 0.445 3.105
H -2.543 0.467 0.451
O 0.806 -0.811 -3.584
C -0.480 0.079 1.024
H 1.081 1.328 0.154
H -0.065 -1.061 2.829
H -1.783 -0.954 2.428
C 0.154 -1.314 -1.079
O 0.472 1.253 -2.142
C -0.393 -1.142 0.132
C -1.592 0.999 0.507

Structure: CC(C)(C)/C=C\P(=O)(O)O

20
C6H11NO2
O -1.957 -0.990 2.865
O -2.052 -2.970 1.982
C -0.430 1.609 -0.987
C 0.351 0.440 -0.377
H -0.736 0.554 1.551
H -1.363 1.264 -1.432
H 2.265 1.426 -0.559
H 2.234 0.159 0.674
C 1.659 0.967 0.223
H -0.741 -2.181 0.146
C -0.902 -1.375 0.839
C -0.472 -0.123 0.745
C 0.657 -0.594 -1.453
H -0.666 2.358 -0.232
H -0.258 -0.981 -1.903
H 1.225 -1.432 -1.049
H 0.166 2.086 -1.766
N -1.695 -1.797 1.986
H 1.251 -0.137 -2.243
H 1.464 1.718 0.988

Structure: CC(C)(C)/C=C/[N+](=O)[O-]

20
C6H11NO2
C 0.268 -0.123 0.512
H -0.909 -0.043 2.315
N -1.279 0.636 -2.219
O -2.053 0.988 -1.340
C 0.214 -0.797 -0.842
C -0.404 -0.503 -1.986
H 1.567 -0.248 2.236
O -1.191 1.154 -3.325
H -1.880 -0.057 0.832
H 1.325 1.640 -0.187
C -0.994 -0.463 1.312
C 0.445 1.394 0.407
H -0.261 -1.064 -2.894
H -1.112 -1.543 1.408
H 2.406 -0.489 0.702
C 1.484 -0.696 1.247
H 0.588 1.804 1.407
H 1.392 -1.776 1.370
H -0.422 1.881 -0.031
H 0.816 -1.696 -0.924

Structure: CC(C)(C)/C=C\[N+](=O)[O-]

28
C12H15Cl
H 1.416 -0.274 -1.909
C 0.580 1.536 -0.018
C 0.517 -1.876 0.554
H 1.106 0.685 0.408
H 0.514 0.378 -3.281
H 1.756 1.358 -2.494
H -1.378 2.947 -1.296
C -0.080 1.204 -1.356
H 1.304 2.339 -0.164
C -0.338 -1.453 3.164
C 1.287 -2.342 1.613
H 0.176 3.228 -2.089
H -0.161 1.874 0.707
Cl 1.804 -2.700 4.239
C 0.852 -2.121 2.912
H -1.988 0.373 -2.026
C -0.676 -1.188 0.776
C -1.098 -0.998 2.093
H -2.452 -1.247 -0.475
C -0.628 2.505 -1.953
H -0.662 -1.295 4.182
C -1.510 -0.721 -0.356
C 0.964 0.628 -2.319
H 2.210 -2.875 1.437
H -2.026 -0.476 2.283
C -1.242 0.242 -1.246
H -1.091 2.324 -2.925
H 0.845 -2.054 -0.461

Structure: CC(C)(C)/C=C\c1ccc(Cl)cc1

30
C12H15NO2
O 5.246 -0.219 2.993
C 0.700 -0.040 1.102
H -2.775 -1.026 -3.421
C 3.112 0.025 1.343
C 1.978 0.143 0.558
C -1.919 -1.092 -2.748
H -2.030 -1.986 -2.135
H -1.019 -1.206 -3.355
H -3.085 1.181 -0.417
H -2.560 1.464 -3.447
O 4.002 -0.674 4.707
C 2.963 -0.277 2.690
H -0.801 1.330 -3.391
N 4.160 -0.399 3.526
C 1.718 -0.455 3.269
H 2.089 0.397 -0.486
C -0.592 0.067 -1.031
H -3.236 -0.582 -0.389
H -1.648 2.306 -2.187
H -3.971 0.348 -1.694
C -1.701 1.392 -2.779
H -0.387 -0.465 2.902
C 0.594 -0.330 2.466
H 0.328 -0.018 -1.604
H 4.100 0.168 0.935
C -1.835 0.163 -1.874
H -1.446 0.116 0.880
H 1.644 -0.682 4.320
C -0.529 0.063 0.305
C -3.103 0.285 -1.038

Structure: CC(C)(C)/C=C/c1ccc([N+](=O)[O-])cc1